# Reaction enthalpies from bond strengths, calculated (isolated molecules, 298.15 K, bond dissociation enthalpies in kJ/mol, from a machine-learned potential, ±2 kJ/mol)

FC(F)(F)CC=CS + hydrogen peroxide, OO → OC(F)(F)F + OCC=CS; broken C-C in FC(F)(F)CC=CS 348.9, O-O in hydrogen peroxide, OO 209.5; formed C-O in OC(F)(F)F 479.6, C-O in OCC=CS 320.7; ΔH 558.4 - 800.3 = -241.9 kJ/mol